## Computed enthalpies of isomers (gas phase, 298.15 K)

### C13H19N4O3P (±0.9 kcal/mol)

isomer: ΔH relative to the lowest isomer listed (kcal/mol)
CC(=O)N(C#N)c1ncc([C@H](C)CC(=O)OCP(C)C)[nH]1: 1.2
CC(=O)Nc1ccc(NC(=O)N[C@H]2N[C@@H]2O)c(P(C)C)c1: 0.0

### C12H17FN2O3 (±0.3 kcal/mol)

Fc1nnoc1C[C@H]1CCC[C@@H]2OCC[C@H]2OC1: 2.2
Fc1nnoc1C[C@H]1CCC[C@H]2OCC[C@@H]2OC1: 1.8
Fc1nnoc1C[C@H]1CCC[C@H]2OCC[C@H]2OC1: 0.3
Fc1nnoc1C[C@H]1CCC[C@@H]2OCC[C@@H]2OC1: 0.0

### C9H18BrN3OS (±0.2 kcal/mol)

NN[C@]1(Br)CCN[C@H]2[C@@H](CCO)SC[C@@H]21: 4.5
NN[C@]1(Br)CCN[C@H]2[C@@H](CCO)SC[C@H]21: 2.7
NN[C@]1(Br)CCN[C@H]2[C@H](CCO)SC[C@H]21: 2.0
NN[C@]1(Br)CCN[C@H]2[C@@H]1CS[C@H]2CCO: 0.0

### C11H23N3 (±0.2 kcal/mol)

CC[C@H]1C[C@@H]2CCN[C@@]2(N(C)C)CN1: 8.9
CC[C@H]1C[C@H]2CCN[C@]2(N(C)C)CN1: 5.1
CC[C@H]1C[C@H]2CCN[C@@]2(N(C)C)CN1: 0.4
CC[C@H]1C[C@@H]2CCN[C@]2(N(C)C)CN1: 0.0

### C11H19NO2 (±0.2 kcal/mol)

C=C[C@@H](C[C@@H](C=C)C(=O)OC)N(C)C: 0.2
C=C[C@H](C[C@@H](C=C)N(C)C)C(=O)OC: 0.0

### C10H14 (±0.2 kcal/mol)

C=CC/C=C/C=C\C=C/C: 2.7
C=CC/C=C/C=C\C=C\C: 1.4
C=CC/C=C/C=C/C=C\C: 1.2
C=CC/C=C/C=C/C=C/C: 0.0